**Conformers (calculated, gas phase, atoms numbered as in the SMILES, hydrogens last, ±0.4 kJ/mol)**

CC(=O)N[C@]1(F)C[C@](N)(C(=O)OC[N+](=O)[O-])CS[C@H]1Br

| conformer | shape | energy above the lowest (kJ/mol) |
| --- | --- | --- |
| 1 | C1-C2-N4-C5 170°; C2-N4-C5-F6 -174°; C7-C8-N9-H27 -168°; C7-C8-C10-O11 146°; C8-C10-O12-C13 -170°; N4 on C5 equatorial; F6 on C5 axial; N9 on C8 axial; C10 on C8 equatorial; Br20 on C19 equatorial | 0.00 |
| 2 | C1-C2-N4-C5 168°; C2-N4-C5-F6 -172°; C7-C8-N9-H27 -49°; C7-C8-C10-O11 -102°; C8-C10-O12-C13 -172°; N4 on C5 equatorial; F6 on C5 axial; N9 on C8 axial; C10 on C8 equatorial; Br20 on C19 equatorial | 1.51 |
| 3 | C1-C2-N4-C5 175°; C2-N4-C5-F6 -175°; C7-C8-N9-H27 69°; C7-C8-C10-O11 -103°; C8-C10-O12-C13 -173°; N4 on C5 equatorial; F6 on C5 axial; N9 on C8 axial; C10 on C8 equatorial; Br20 on C19 equatorial | 1.62 |
| 4 | C1-C2-N4-C5 171°; C2-N4-C5-F6 -173°; C7-C8-N9-H27 -68°; C7-C8-C10-O11 100°; C8-C10-O12-C13 171°; N4 on C5 equatorial; F6 on C5 axial; N9 on C8 axial; C10 on C8 equatorial; Br20 on C19 equatorial | 1.80 |
| 5 | C1-C2-N4-C5 169°; C2-N4-C5-F6 -174°; C7-C8-N9-H27 -172°; C7-C8-C10-O11 -113°; C8-C10-O12-C13 173°; N4 on C5 equatorial; F6 on C5 axial; N9 on C8 axial; C10 on C8 equatorial; Br20 on C19 equatorial | 8.67 |

CC(=O)N[C@]1(F)C[C@@](N)(C(=O)OC[N+](=O)[O-])CS[C@@H]1Br

| conformer | shape | energy above the lowest (kJ/mol) |
| --- | --- | --- |
| 1 | C1-C2-N4-C5 179°; C2-N4-C5-F6 -68°; C7-C8-N9-H27 59°; C7-C8-C10-O11 -40°; C8-C10-O12-C13 168°; N4 on C5 equatorial; F6 on C5 axial; N9 on C8 equatorial; C10 on C8 axial; Br20 on C19 axial | 0.00 |
| 2 | C1-C2-N4-C5 -172°; C2-N4-C5-F6 66°; C7-C8-N9-H27 54°; C7-C8-C10-O11 -37°; C8-C10-O12-C13 167°; N4 on C5 equatorial; F6 on C5 axial; N9 on C8 equatorial; C10 on C8 axial; Br20 on C19 axial | 10.09 |
| 3 | C1-C2-N4-C5 -22°; C2-N4-C5-F6 57°; C7-C8-N9-H27 -57°; C7-C8-C10-O11 -46°; C8-C10-O12-C13 178°; N4 on C5 equatorial; F6 on C5 axial; N9 on C8 equatorial; C10 on C8 axial; Br20 on C19 axial | 27.18 |
| 4 | C1-C2-N4-C5 176°; C2-N4-C5-F6 -66°; C7-C8-N9-H27 -65°; C7-C8-C10-O11 7°; C8-C10-O12-C13 -174° | 28.76 |

CC(=O)N[C@]1(F)C[C@]2(C)O[C@]2(Nc2cnc(Br)nc2Br)C1

| conformer | shape | energy above the lowest (kJ/mol) |
| --- | --- | --- |
| 1 | C1-C2-N4-C5 -169°; C2-N4-C5-F6 73°; O10-C11-N12-C13 140°; C11-N12-C13-C14 15° | 0.00 |
| 2 | C1-C2-N4-C5 -169°; C2-N4-C5-F6 74°; O10-C11-N12-C13 -81°; C11-N12-C13-C14 26° | 1.92 |
| 3 | C1-C2-N4-C5 -168°; C2-N4-C5-F6 73°; O10-C11-N12-C13 -66°; C11-N12-C13-C14 -6° | 2.15 |
| 4 | C1-C2-N4-C5 169°; C2-N4-C5-F6 -73°; O10-C11-N12-C13 -81°; C11-N12-C13-C14 26° | 2.49 |
| 5 | C1-C2-N4-C5 175°; C2-N4-C5-F6 -68°; O10-C11-N12-C13 -77°; C11-N12-C13-C14 24° | 2.99 |